Calculated electron affinities of radicals (gas phase, 298.15 K, machine-learned potential, ±2 kJ/mol)

radical: anion | electron affinity (kJ/mol)
CC(CC=O)P([O])(=O)O: CC(CC=O)P(=O)([O-])O | 424.7